Calculated vibrations of CO[C@]12CCSC[C@@H]1NCC[C@H]1[C@@H](C(N)=O)OC[C@H]12, C13H22N2O3S (isolated molecules, harmonic)

Harmonic vibrations (cm^-1): 24, 66, 73, 90, 104, 122, 156, 173, 180, 202, 211, 232, 269, 270, 277, 317, 323, 338, 351, 383, 393, 436, 458, 475, 489, 520, 537, 576, 634, 641, 666, 693, 709, 739, 765, 797, 801, 816, 817, 889, 909, 923, 951, 959, 985, 1001, 1010, 1030, 1052, 1054, 1083, 1091, 1109, 1113, 1117, 1138, 1144, 1166, 1172, 1181, 1185, 1202, 1217, 1228, 1240, 1250, 1259, 1276, 1293, 1314, 1316, 1334, 1336, 1349, 1350, 1367, 1375, 1384, 1389, 1400, 1410, 1414, 1427, 1462, 1468, 1473, 1488, 1498, 1500, 1510, 1519, 1529, 1534, 1610, 1768, 3002, 3014, 3019, 3026, 3037, 3039, 3042, 3049, 3053, 3068, 3071, 3076, 3078, 3081, 3090, 3112, 3121, 3126, 3134, 3510, 3599, 3741
Zero-point energy: 223.0 kcal/mol
Entropy at 298.15 K (vibrations below 60 cm^-1 counted as 60): 563.0 J/(mol K)
Rotational constants (GHz): 0.753, 0.217, 0.211